Effects of one substituent, computed (isolated molecules, 298.15 K, ±0.5 kcal/mol):

Bond dissociation enthalpy

{"substituent": "mercapto", "molecule": "SC=C=CCS", "product": "S[CH]C=C=CS + [H]", "bond_dissociation_enthalpy_kcal_per_mol": 83.5}
{"substituent": "oxiranyl", "molecule": "SCC=C=CC1CO1", "product": "S[CH]C=C=CC1CO1 + [H]", "bond_dissociation_enthalpy_kcal_per_mol": 83.6}
{"substituent": "ethynyl", "molecule": "C#CC=C=CCS", "product": "C#CC=C=C[CH]S + [H]", "bond_dissociation_enthalpy_kcal_per_mol": 83.8}
{"substituent": "carbamoyl", "molecule": "NC(=O)C=C=CCS", "product": "NC(=O)C=C=C[CH]S + [H]", "bond_dissociation_enthalpy_kcal_per_mol": 84.3}
{"substituent": "4-pyridyl", "molecule": "SCC=C=Cc1ccncc1", "product": "S[CH]C=C=Cc1ccncc1 + [H]", "bond_dissociation_enthalpy_kcal_per_mol": 84.5}
{"substituent": "H", "molecule": "C=C=CCS", "product": "C=C=C[CH]S + [H]", "bond_dissociation_enthalpy_kcal_per_mol": 84.6}
{"substituent": "methoxycarbonyl", "molecule": "COC(=O)C=C=CCS", "product": "COC(=O)C=C=C[CH]S + [H]", "bond_dissociation_enthalpy_kcal_per_mol": 84.9}

{"substituent": "isopropyl", "molecule": "CC(C)c1ccnc(C=O)n1", "product": "CC(C)c1c[c]nc(C=O)n1 + [H]", "bond_dissociation_enthalpy_kcal_per_mol": 106.8}
{"substituent": "ethyl", "molecule": "CCc1ccnc(C=O)n1", "product": "CCc1c[c]nc(C=O)n1 + [H]", "bond_dissociation_enthalpy_kcal_per_mol": 106.8}
{"substituent": "H", "molecule": "O=Cc1ncccn1", "product": "O=Cc1n[c]ccn1 + [H]", "bond_dissociation_enthalpy_kcal_per_mol": 106.9}
{"substituent": "benzyl", "molecule": "O=Cc1nccc(Cc2ccccc2)n1", "product": "O=Cc1n[c]cc(Cc2ccccc2)n1 + [H]", "bond_dissociation_enthalpy_kcal_per_mol": 107.0}
{"substituent": "vinyl", "molecule": "C=Cc1ccnc(C=O)n1", "product": "C=Cc1c[c]nc(C=O)n1 + [H]", "bond_dissociation_enthalpy_kcal_per_mol": 107.0}
{"substituent": "tert-butyl", "molecule": "CC(C)(C)c1ccnc(C=O)n1", "product": "CC(C)(C)c1c[c]nc(C=O)n1 + [H]", "bond_dissociation_enthalpy_kcal_per_mol": 107.2}
{"substituent": "ethynyl", "molecule": "C#Cc1ccnc(C=O)n1", "product": "C#Cc1c[c]nc(C=O)n1 + [H]", "bond_dissociation_enthalpy_kcal_per_mol": 107.3}
{"substituent": "aminomethyl", "molecule": "NCc1ccnc(C=O)n1", "product": "NCc1c[c]nc(C=O)n1 + [H]", "bond_dissociation_enthalpy_kcal_per_mol": 107.4}
{"substituent": "trifluoromethyl", "molecule": "O=Cc1nccc(C(F)(F)F)n1", "product": "O=Cc1n[c]cc(C(F)(F)F)n1 + [H]", "bond_dissociation_enthalpy_kcal_per_mol": 107.4}
{"substituent": "cyclopropyl", "molecule": "O=Cc1nccc(C2CC2)n1", "product": "O=Cc1n[c]cc(C2CC2)n1 + [H]", "bond_dissociation_enthalpy_kcal_per_mol": 107.5}
{"substituent": "methoxycarbonyl", "molecule": "COC(=O)c1ccnc(C=O)n1", "product": "COC(=O)c1c[c]nc(C=O)n1 + [H]", "bond_dissociation_enthalpy_kcal_per_mol": 107.5}
{"substituent": "phenyl", "molecule": "O=Cc1nccc(-c2ccccc2)n1", "product": "O=Cc1n[c]cc(-c2ccccc2)n1 + [H]", "bond_dissociation_enthalpy_kcal_per_mol": 107.5}
{"substituent": "dimethylamino", "molecule": "CN(C)c1ccnc(C=O)n1", "product": "CN(C)c1c[c]nc(C=O)n1 + [H]", "bond_dissociation_enthalpy_kcal_per_mol": 107.6}
{"substituent": "bromo", "molecule": "O=Cc1nccc(Br)n1", "product": "O=Cc1n[c]cc(Br)n1 + [H]", "bond_dissociation_enthalpy_kcal_per_mol": 107.6}
{"substituent": "cyano", "molecule": "N#Cc1ccnc(C=O)n1", "product": "N#Cc1c[c]nc(C=O)n1 + [H]", "bond_dissociation_enthalpy_kcal_per_mol": 107.8}
{"substituent": "formyl", "molecule": "O=Cc1ccnc(C=O)n1", "product": "O=Cc1c[c]nc(C=O)n1 + [H]", "bond_dissociation_enthalpy_kcal_per_mol": 107.9}
{"substituent": "chloro", "molecule": "O=Cc1nccc(Cl)n1", "product": "O=Cc1n[c]cc(Cl)n1 + [H]", "bond_dissociation_enthalpy_kcal_per_mol": 107.9}
{"substituent": "acetyl", "molecule": "CC(=O)c1ccnc(C=O)n1", "product": "CC(=O)c1c[c]nc(C=O)n1 + [H]", "bond_dissociation_enthalpy_kcal_per_mol": 107.9}
{"substituent": "amino", "molecule": "Nc1ccnc(C=O)n1", "product": "Nc1c[c]nc(C=O)n1 + [H]", "bond_dissociation_enthalpy_kcal_per_mol": 108.0}
{"substituent": "mercapto", "molecule": "O=Cc1nccc(S)n1", "product": "O=Cc1n[c]cc(S)n1 + [H]", "bond_dissociation_enthalpy_kcal_per_mol": 108.0}
{"substituent": "methylthio", "molecule": "CSc1ccnc(C=O)n1", "product": "CSc1c[c]nc(C=O)n1 + [H]", "bond_dissociation_enthalpy_kcal_per_mol": 108.0}
{"substituent": "methylsulfonyl", "molecule": "CS(=O)(=O)c1ccnc(C=O)n1", "product": "CS(=O)(=O)c1c[c]nc(C=O)n1 + [H]", "bond_dissociation_enthalpy_kcal_per_mol": 108.2}
{"substituent": "carbamoyl", "molecule": "NC(=O)c1ccnc(C=O)n1", "product": "NC(=O)c1c[c]nc(C=O)n1 + [H]", "bond_dissociation_enthalpy_kcal_per_mol": 108.2}
{"substituent": "hydroxymethyl", "molecule": "O=Cc1nccc(CO)n1", "product": "O=Cc1n[c]cc(CO)n1 + [H]", "bond_dissociation_enthalpy_kcal_per_mol": 108.2}
{"substituent": "acetoxy", "molecule": "CC(=O)Oc1ccnc(C=O)n1", "product": "CC(=O)Oc1c[c]nc(C=O)n1 + [H]", "bond_dissociation_enthalpy_kcal_per_mol": 108.4}
{"substituent": "acetamido", "molecule": "CC(=O)Nc1ccnc(C=O)n1", "product": "CC(=O)Nc1c[c]nc(C=O)n1 + [H]", "bond_dissociation_enthalpy_kcal_per_mol": 108.4}
{"substituent": "nitro", "molecule": "O=Cc1nccc([N+](=O)[O-])n1", "product": "O=Cc1n[c]cc([N+](=O)[O-])n1 + [H]", "bond_dissociation_enthalpy_kcal_per_mol": 108.5}
{"substituent": "methoxy", "molecule": "COc1ccnc(C=O)n1", "product": "COc1c[c]nc(C=O)n1 + [H]", "bond_dissociation_enthalpy_kcal_per_mol": 108.6}
{"substituent": "fluoro", "molecule": "O=Cc1nccc(F)n1", "product": "O=Cc1n[c]cc(F)n1 + [H]", "bond_dissociation_enthalpy_kcal_per_mol": 108.7}
{"substituent": "carboxy", "molecule": "O=Cc1nccc(C(=O)O)n1", "product": "O=Cc1n[c]cc(C(=O)O)n1 + [H]", "bond_dissociation_enthalpy_kcal_per_mol": 108.7}
{"substituent": "hydroxy", "molecule": "O=Cc1nccc(O)n1", "product": "O=Cc1n[c]cc(O)n1 + [H]", "bond_dissociation_enthalpy_kcal_per_mol": 108.7}

Proton affinity

{"substituent": "nitro", "molecule": "O=[N+]([O-])CSCF", "product": "O=[N+]([O-])C[SH+]CF", "proton_affinity_kcal_per_mol": 173.9}
{"substituent": "cyano", "molecule": "N#CCSCF", "product": "N#CC[SH+]CF", "proton_affinity_kcal_per_mol": 174.2}
{"substituent": "trifluoromethyl", "molecule": "FCSCC(F)(F)F", "product": "FC[SH+]CC(F)(F)F", "proton_affinity_kcal_per_mol": 177.4}
{"substituent": "fluoro", "molecule": "FCSCF", "product": "FC[SH+]CF", "proton_affinity_kcal_per_mol": 177.7}
{"substituent": "chloro", "molecule": "FCSCCl", "product": "FC[SH+]CCl", "proton_affinity_kcal_per_mol": 180.6}
{"substituent": "bromo", "molecule": "FCSCBr", "product": "FC[SH+]CBr", "proton_affinity_kcal_per_mol": 181.6}
{"substituent": "methylsulfonyl", "molecule": "CS(=O)(=O)CSCF", "product": "CS(=O)(=O)C[SH+]CF", "proton_affinity_kcal_per_mol": 182.2}
{"substituent": "hydroxy", "molecule": "OCSCF", "product": "OC[SH+]CF", "proton_affinity_kcal_per_mol": 186.4}
{"substituent": "formyl", "molecule": "O=CCSCF", "product": "O=CC[SH+]CF", "proton_affinity_kcal_per_mol": 186.7}
{"substituent": "mercapto", "molecule": "FCSCS", "product": "FC[SH+]CS", "proton_affinity_kcal_per_mol": 186.9}
{"substituent": "ethynyl", "molecule": "C#CCSCF", "product": "C#CC[SH+]CF", "proton_affinity_kcal_per_mol": 187.1}
{"substituent": "carboxy", "molecule": "O=C(O)CSCF", "product": "O=C(O)C[SH+]CF", "proton_affinity_kcal_per_mol": 188.3}
{"substituent": "H", "molecule": "CSCF", "product": "C[SH+]CF", "proton_affinity_kcal_per_mol": 188.7}
{"substituent": "acetoxy", "molecule": "CC(=O)OCSCF", "product": "CC(=O)OC[SH+]CF", "proton_affinity_kcal_per_mol": 188.8}
{"substituent": "methoxy", "molecule": "COCSCF", "product": "COC[SH+]CF", "proton_affinity_kcal_per_mol": 189.3}
{"substituent": "methylthio", "molecule": "CSCSCF", "product": "CSC[SH+]CF", "proton_affinity_kcal_per_mol": 190.5}
{"substituent": "vinyl", "molecule": "C=CCSCF", "product": "C=CC[SH+]CF", "proton_affinity_kcal_per_mol": 191.3}
{"substituent": "methyl", "molecule": "CCSCF", "product": "CC[SH+]CF", "proton_affinity_kcal_per_mol": 191.8}
{"substituent": "methoxycarbonyl", "molecule": "COC(=O)CSCF", "product": "COC(=O)C[SH+]CF", "proton_affinity_kcal_per_mol": 192.0}
{"substituent": "propargyl", "molecule": "C#CCCSCF", "product": "C#CCC[SH+]CF", "proton_affinity_kcal_per_mol": 192.1}
{"substituent": "carbamoyl", "molecule": "NC(=O)CSCF", "product": "NC(=O)C[SH+]CF", "proton_affinity_kcal_per_mol": 192.7}
{"substituent": "ethyl", "molecule": "CCCSCF", "product": "CCC[SH+]CF", "proton_affinity_kcal_per_mol": 193.1}
{"substituent": "hydroxymethyl", "molecule": "OCCSCF", "product": "OCC[SH+]CF", "proton_affinity_kcal_per_mol": 193.3}
{"substituent": "acetyl", "molecule": "CC(=O)CSCF", "product": "CC(=O)C[SH+]CF", "proton_affinity_kcal_per_mol": 193.5}
{"substituent": "isopropyl", "molecule": "CC(C)CSCF", "product": "CC(C)C[SH+]CF", "proton_affinity_kcal_per_mol": 193.9}
{"substituent": "acetamido", "molecule": "CC(=O)NCSCF", "product": "CC(=O)NC[SH+]CF", "proton_affinity_kcal_per_mol": 194.3}
{"substituent": "cyclopropyl", "molecule": "FCSCC1CC1", "product": "FC[SH+]CC1CC1", "proton_affinity_kcal_per_mol": 194.5}
{"substituent": "phenyl", "molecule": "FCSCc1ccccc1", "product": "FC[SH+]Cc1ccccc1", "proton_affinity_kcal_per_mol": 195.0}
{"substituent": "tert-butyl", "molecule": "CC(C)(C)CSCF", "product": "CC(C)(C)C[SH+]CF", "proton_affinity_kcal_per_mol": 195.6}
{"substituent": "benzyl", "molecule": "FCSCCc1ccccc1", "product": "FC[SH+]CCc1ccccc1", "proton_affinity_kcal_per_mol": 198.2}